Calculated deprotonation enthalpies (isolated molecules, 298.15 K, from a machine-learned potential, ±2 kJ/mol)

**CC#CC1CCC1[N+](=O)[O-]**

ion formed,atom,deprotonation enthalpy (kJ/mol)
CC#CC1CC[C-]1[N+](=O)[O-],C,1495

**CCOC(=O)CC(=O)OC**

ion formed,atom,deprotonation enthalpy (kJ/mol)
CCOC(=O)[CH-]C(=O)OC,C,1455

**O=C(O)CC(=O)CCC(=O)OC(F)(F)F**

ion formed,atom,deprotonation enthalpy (kJ/mol)
O=C([O-])CC(=O)CCC(=O)OC(F)(F)F,O,1373
O=C(O)[CH-]C(=O)CCC(=O)OC(F)(F)F,C,1382
O=C(O)CC(=O)C[CH-]C(=O)OC(F)(F)F,C,1425

**O=C(O)c1cscn1**

ion formed,atom,deprotonation enthalpy (kJ/mol)
O=C([O-])c1cscn1,O,1426

**O=C(CCO)c1cccc(F)c1**

ion formed,atom,deprotonation enthalpy (kJ/mol)
O=C([CH-]CO)c1cccc(F)c1,C,1460
O=C(CC[O-])c1cccc(F)c1,O,1516